Vibrations of C/N=C(\CCO)Cc1ccc(C#N)cc1, C12H14N2O (calculated, gas phase, harmonic)

Vibrational wavenumbers, cm⁻¹: 24, 33, 43, 70, 99, 106, 122, 142, 208, 245, 266, 281, 333, 347, 391, 408, 421, 436, 481, 548, 550, 579, 652, 656, 709, 752, 773, 836, 854, 862, 896, 916, 971, 977, 996, 1019, 1042, 1071, 1090, 1103, 1126, 1143, 1178, 1198, 1214, 1217, 1225, 1229, 1284, 1312, 1329, 1351, 1363, 1390, 1422, 1439, 1444, 1480, 1483, 1503, 1519, 1526, 1546, 1612, 1659, 1712, 2280, 3016, 3027, 3046, 3050, 3099, 3112, 3115, 3124, 3138, 3180, 3187, 3209, 3210, 3818
Zero-point energy: 6.498 eV
Entropy at 298.15 K (vibrations below 60 cm^-1 counted as 60): 516.6 J/(mol K)
Rotational constants (GHz): 1.423, 0.264, 0.243